Conformers (calculated, isolated molecules, atoms numbered as in the SMILES, hydrogens last, machine-learned potential, ±0.1 kcal/mol)

OB(O)[C@@H]1CC[C@H]1c1ccc(C(F)(F)F)cc1:

conformer	shape	ΔE (kcal/mol)
1	H18-O1-B2-O3 180°; O1-B2-O3-H19 0°; O1-B2-C4-C5 -2°; C6-C7-C8-C9 143°; C10-C11-C12-F13 -87°	0.00
2	H18-O1-B2-O3 0°; O1-B2-O3-H19 -179°; O1-B2-C4-C5 9°; C6-C7-C8-C9 49°; C10-C11-C12-F13 85°	1.66
3	H18-O1-B2-O3 -1°; O1-B2-O3-H19 0°; O1-B2-C4-C5 25°; C6-C7-C8-C9 -41°; C10-C11-C12-F13 33°	2.47
4	H18-O1-B2-O3 0°; O1-B2-O3-H19 1°; O1-B2-C4-C5 12°; C6-C7-C8-C9 45°; C10-C11-C12-F13 -34°	4.56

OCC/N=C\C=C/Cc1ccccc1:

conformer	shape	ΔE (kcal/mol)
1	H15-O1-C2-C3 -50°; O1-C2-C3-N4 57°; C2-C3-N4-C5 171°; N4-C5-C6-C7 -176°; C6-C7-C8-C9 -115°; hydrogen bond O1-H···N4 2.28 Å	0.00
2	H15-O1-C2-C3 -51°; O1-C2-C3-N4 56°; C2-C3-N4-C5 175°; N4-C5-C6-C7 179°; C6-C7-C8-C9 116°; hydrogen bond O1-H···N4 2.27 Å	0.03
3	H15-O1-C2-C3 50°; O1-C2-C3-N4 -56°; C2-C3-N4-C5 -172°; N4-C5-C6-C7 -179°; C6-C7-C8-C9 114°; hydrogen bond O1-H···N4 2.27 Å	0.07

OCC/N=C\C=C\Cc1ccccc1:

conformer	shape	ΔE (kcal/mol)
1	H15-O1-C2-C3 -49°; O1-C2-C3-N4 56°; C2-C3-N4-C5 170°; N4-C5-C6-C7 -179°; C6-C7-C8-C9 1°; hydrogen bond O1-H···N4 2.25 Å	0.00
2	H15-O1-C2-C3 50°; O1-C2-C3-N4 -56°; C2-C3-N4-C5 -173°; N4-C5-C6-C7 -179°; C6-C7-C8-C9 -120°; hydrogen bond O1-H···N4 2.26 Å	0.63

CC(C)(C)[C@@H]1[C@@H](F)[C@@H](S)[C@H](O[C@@H]2C[C@@H]3CCCC[C@@H]32)[C@@H]1/C=N/O:

conformer	shape	ΔE (kcal/mol)
1	C1-C2-C5-C6 -177°; C6-C8-S9-H36 44°; C8-C10-O11-C12 171°; C10-O11-C12-C13 -66°; C10-C20-C21-N22 124°	0.00
2	C1-C2-C5-C6 -60°; C6-C8-S9-H36 47°; C8-C10-O11-C12 110°; C10-O11-C12-C13 175°; C10-C20-C21-N22 127°	0.56
3	C1-C2-C5-C6 61°; C6-C8-S9-H36 46°; C8-C10-O11-C12 90°; C10-O11-C12-C13 -119°; C10-C20-C21-N22 127°	2.04
4	C1-C2-C5-C6 62°; C6-C8-S9-H36 -173°; C8-C10-O11-C12 174°; C10-O11-C12-C13 -148°; C10-C20-C21-N22 -48°; C13 on C14 axial; C12 on C19 axial	3.45

CC(C)(C)[C@@H]1[C@@H](F)[C@H](S)[C@H](O[C@@H]2C[C@@H]3CCCC[C@H]32)[C@H]1/C=N/O:

conformer	shape	ΔE (kcal/mol)
1	C1-C2-C5-C6 -58°; C6-C8-S9-H36 -75°; C8-C10-O11-C12 160°; C10-O11-C12-C13 -171°; C10-C20-C21-N22 110°; C13 on C14 equatorial; C12 on C19 equatorial	0.00
2	C1-C2-C5-C6 -174°; C6-C8-S9-H36 -75°; C8-C10-O11-C12 166°; C10-O11-C12-C13 -73°; C10-C20-C21-N22 -118°; C13 on C14 equatorial; C12 on C19 equatorial	0.03
3	C1-C2-C5-C6 -174°; C6-C8-S9-H36 83°; C8-C10-O11-C12 153°; C10-O11-C12-C13 178°; C10-C20-C21-N22 -122°; C13 on C14 equatorial; C12 on C19 equatorial	0.39
4	C1-C2-C5-C6 65°; C6-C8-S9-H36 -75°; C8-C10-O11-C12 156°; C10-O11-C12-C13 42°; C10-C20-C21-N22 -116°; C13 on C14 equatorial; C12 on C19 equatorial	1.39
5	C1-C2-C5-C6 179°; C6-C8-S9-H36 -149°; C8-C10-O11-C12 90°; C10-O11-C12-C13 68°; C10-C20-C21-N22 97°; C13 on C14 equatorial; C12 on C19 equatorial	2.12

FC(F)CC[C@@H](Cl)[C@@H]1CO1:

conformer	shape	ΔE (kcal/mol)
1	F1-C2-C4-C5 -59°; C2-C4-C5-C6 179°; C4-C5-C6-Cl7 64°; C5-C6-C8-C9 146°	0.00
2	F1-C2-C4-C5 -53°; C2-C4-C5-C6 -59°; C4-C5-C6-Cl7 -177°; C5-C6-C8-C9 152°	0.11
3	F1-C2-C4-C5 56°; C2-C4-C5-C6 55°; C4-C5-C6-Cl7 56°; C5-C6-C8-C9 145°	0.47
4	F1-C2-C4-C5 180°; C2-C4-C5-C6 -179°; C4-C5-C6-Cl7 177°; C5-C6-C8-C9 151°	0.47
5	F1-C2-C4-C5 -63°; C2-C4-C5-C6 -179°; C4-C5-C6-Cl7 -62°; C5-C6-C8-C9 139°	0.76